Geometry (computed, gas phase, Å, at the energy minimum)

51
C16H28N4O3
H 1.554 2.535 2.475
H -0.568 1.618 -1.338
O 0.381 1.298 0.475
H -0.102 3.294 0.758
H 1.072 2.963 -0.519
H -4.411 2.356 0.710
C 1.900 -1.409 0.618
C -4.386 1.648 -0.124
H -1.990 3.301 -4.566
H -5.095 1.951 -0.889
N -2.074 -2.206 0.396
H -4.632 0.652 0.232
C -0.300 -2.808 -1.208
C -1.430 -0.935 0.606
H 2.987 -0.927 2.915
C 2.156 -2.731 1.243
H 2.202 3.871 1.514
H 3.472 -0.334 -1.079
H -1.971 2.089 1.001
C -2.024 1.277 0.268
C 0.292 -1.382 -1.262
H -2.545 -2.486 1.248
C -2.205 3.178 -3.535
N 3.251 -1.801 0.985
H -0.298 -3.270 0.905
H 4.225 -0.190 1.879
H 2.728 2.213 1.193
C 3.766 -1.134 2.170
C -1.020 -3.184 0.085
C 2.434 -0.225 -1.385
C 0.754 2.668 0.487
C -0.802 -0.462 -0.688
C 1.879 2.832 1.479
H 2.147 -3.611 0.615
C -0.673 1.026 -0.425
O -2.753 2.972 -1.099
H 2.386 -0.314 -2.470
O -2.380 0.080 0.923
H 0.377 -1.132 -2.322
H 4.526 -1.762 2.631
H 1.852 -2.872 2.275
N 1.670 -1.310 -0.786
C -2.483 3.047 -2.372
H -1.029 -2.889 -2.017
H -1.627 -0.538 -1.406
H -0.702 -0.976 1.427
H 2.082 0.771 -1.097
H 0.499 -3.521 -1.407
H -1.492 -4.158 -0.041
N -3.064 1.570 -0.729
H 1.463 -0.639 1.251
SMILES: C#CON(C)[C@H]1O[C@H]2NCC[C@H](N(C)[C@H]3C[N@]3C)[C@@H]2[C@@H]1OCC

51
C16H28N4O3
H -1.080 -0.583 3.302
H -0.591 1.087 -3.297
H 0.007 2.115 3.063
C -0.775 0.147 -2.777
H -0.150 2.512 -0.303
H -0.121 -1.297 1.294
C 1.204 0.305 1.010
C 1.357 0.488 2.540
C 0.770 2.661 0.269
H -4.702 -2.007 -0.116
H -0.412 -1.495 -1.028
C -2.303 -0.910 -0.080
C -2.039 -0.507 -3.300
H 3.734 3.784 -0.581
N 3.404 1.915 -1.445
C -1.309 0.376 1.565
H -1.436 1.414 1.242
H 5.145 2.729 -0.673
H 1.569 -0.498 2.965
N 1.632 1.489 0.271
H 3.898 0.205 -0.200
H 2.232 1.113 2.723
H -2.997 -0.413 -0.759
N -1.128 0.384 2.992
H -4.180 -3.644 0.320
H 3.610 -0.179 -1.970
C -0.279 -4.598 -0.654
H 0.519 2.950 1.286
O -0.824 0.493 -1.399
O -2.465 -0.377 1.227
C -0.191 -0.318 0.805
O -1.708 -3.044 0.695
C 4.077 2.756 -0.466
H 0.329 -5.280 -1.192
H -2.901 0.140 -3.141
H 0.316 0.988 4.360
H -3.999 -2.305 1.490
C 2.163 1.242 -1.027
C -0.846 -0.623 -0.532
C -3.966 -2.587 0.439
H 1.321 3.488 -0.180
H -1.937 -0.684 -4.370
N -2.666 -2.309 -0.160
H -2.224 -1.466 -2.816
C -0.994 -3.852 -0.037
C 3.432 0.488 -1.138
H 0.087 -0.507 -2.950
H 3.901 2.439 0.565
C 0.142 1.057 3.288
H 1.448 1.181 -1.841
H 1.927 -0.458 0.721
SMILES: C#CON(C)[C@H]1O[C@H]2NCC[C@H](N(C)[C@@H]3C[N@]3C)[C@@H]2[C@@H]1OCC

23
C5H11BrN2O3S
H -3.058 -0.787 1.550
H 2.193 -0.644 2.310
H 2.572 1.084 2.142
O 0.845 0.519 1.255
H -0.853 2.225 -1.438
H -1.555 0.690 0.602
C 0.222 -0.594 -0.967
H 0.797 -1.406 -1.409
O 2.230 0.923 -1.405
H 2.795 0.005 0.752
S 0.859 0.852 -1.790
C 0.200 -0.529 0.602
N 0.115 2.149 -1.155
H 0.498 -1.495 1.021
C -1.302 -0.846 -0.902
C 2.184 0.210 1.629
O 0.474 0.771 -3.157
N -2.084 -1.052 1.577
H -1.515 -1.907 -1.000
Br -2.541 0.029 -2.100
H 0.281 2.235 -0.160
H -2.030 -2.056 1.476
C -1.325 -0.375 0.567
SMILES: CO[C@H]1[C@H](N)[C@@H](Br)[C@H]1S(N)(=O)=O

23
C5H11BrN2O3S
C 1.762 -0.819 2.151
O 1.075 -2.516 -0.766
H 1.007 -1.303 2.775
N -1.538 2.162 1.333
C 0.125 0.287 0.902
H -2.358 1.572 1.359
H -1.818 3.085 1.036
C 0.273 -0.057 -0.614
H 2.637 -0.593 2.750
H 2.032 -1.489 1.334
H 0.283 2.345 0.360
O -1.369 -2.029 -0.699
H -1.817 0.490 -0.876
S -0.046 -1.715 -1.133
H -0.607 -0.381 1.374
N -0.082 -1.690 -2.763
Br -0.730 2.036 -2.475
H -0.815 -1.114 -3.152
H 0.822 -1.537 -3.184
C -0.837 0.962 -0.874
O 1.275 0.423 1.659
H 1.246 0.262 -0.985
C -0.519 1.618 0.488
SMILES: CO[C@H]1[C@H](N)[C@@H](Br)[C@@H]1S(N)(=O)=O

32
C13H15ClF2S
C 0.314 -1.037 -2.001
C 0.087 0.954 -0.495
F -4.143 0.331 -1.062
H 0.477 -2.750 -3.278
C -0.197 -2.069 -2.777
H 1.401 -1.268 2.921
H 0.226 2.559 1.629
H -2.691 0.885 0.164
H 0.794 1.252 3.676
Cl -0.868 -0.056 1.851
H 0.972 1.333 -1.015
H -0.596 1.797 -0.403
H -3.490 -1.408 -2.398
C 1.577 1.636 3.023
S 2.993 0.518 3.063
H 1.925 2.582 3.433
C 2.182 -0.883 2.267
H 1.386 -0.916 -1.917
C 0.562 0.571 0.916
C -1.570 -2.216 -2.911
C -1.908 -0.281 -1.506
H 1.847 2.262 0.994
C -2.854 0.717 -0.897
H -1.979 -3.016 -3.512
C -0.523 -0.142 -1.334
F -2.726 1.923 -1.532
H 2.432 -0.191 0.256
C -2.421 -1.315 -2.284
H 2.944 -1.654 2.165
H 1.182 -1.425 0.450
C 1.049 1.841 1.612
C 1.616 -0.532 0.900
SMILES: FC(F)c1ccccc1CC1(Cl)CCSCC1

25
C7H15OPS
H 0.853 1.232 -1.840
C 2.437 -0.814 -0.243
O -0.426 0.009 -0.766
H 0.165 -2.513 -0.886
C -1.630 1.412 1.936
C -2.106 0.555 0.758
H 0.066 0.173 2.468
C 0.826 -2.554 -1.751
H 3.195 -1.574 -0.063
H 2.911 0.162 -0.143
H 1.648 -0.908 0.502
H -3.169 0.719 0.593
S -1.669 2.253 -1.384
H -1.832 2.458 1.705
H -0.162 0.176 -2.811
H 1.517 -3.388 -1.637
H 0.234 -2.731 -2.648
P 1.795 -1.009 -1.951
H 0.139 1.812 3.116
C -1.373 0.911 -0.504
H -1.938 -0.501 0.974
H 0.472 1.523 1.413
C 0.434 0.227 -1.899
H -2.233 1.151 2.808
C -0.154 1.219 2.252
SMILES: CCCC(=S)OCP(C)C